## Conformers of COC(=O)C[C@@H](O)CO, computed (gas phase, atoms numbered as in the SMILES, hydrogens last, ±0.1 kcal/mol)

conformer	shape	ΔE (kcal/mol)
1	C1-O2-C3-O4 -2°; O2-C3-C5-C6 163°; C3-C5-C6-O7 59°; C5-C6-O7-H16 -55°; C5-C6-C8-O9 -62°; hydrogen bond O7-H···O4 2.00 Å	0.00
2	C1-O2-C3-O4 -1°; O2-C3-C5-C6 168°; C3-C5-C6-O7 62°; C5-C6-O7-H16 -63°; C5-C6-C8-O9 -180°; hydrogen bond O7-H···O4 2.08 Å; hydrogen bond O9-H···O7 2.25 Å	0.36
3	C1-O2-C3-O4 0°; O2-C3-C5-C6 142°; C3-C5-C6-O7 -61°; C5-C6-O7-H16 107°; C5-C6-C8-O9 -87°; hydrogen bond O7-H···O9 2.05 Å; hydrogen bond O9-H···O4 1.84 Å	1.35
4	C1-O2-C3-O4 -4°; O2-C3-C5-C6 -129°; C3-C5-C6-O7 -56°; C5-C6-O7-H16 29°; C5-C6-C8-O9 -61°; hydrogen bond O7-H···O4 1.92 Å	1.46
5	C1-O2-C3-O4 -1°; O2-C3-C5-C6 165°; C3-C5-C6-O7 62°; C5-C6-O7-H16 -59°; C5-C6-C8-O9 60°; hydrogen bond O7-H···O4 2.06 Å	2.16